# Computed isomers (isolated molecules, 298.15 K)

## C3H4BrNO2 (±0.17 kcal/mol)

| isomer | enthalpy above the lowest of these (kcal/mol) |
| --- | --- |
| O=C1N[C@@H](O)[C@H]1Br | 0.0 |
| O=C1N[C@@H](O)[C@@H]1Br | 1.2 |

## C5H6F3NO (±0.2 kcal/mol)

| isomer | enthalpy above the lowest of these (kcal/mol) |
| --- | --- |
| O=C(CC(F)F)/N=C/CF | 0.0 |
| O=C(CC(F)F)/N=C\CF | 0.7 |

## C10H5ClO (±0.5 kcal/mol)

| isomer | enthalpy above the lowest of these (kcal/mol) |
| --- | --- |
| C#Cc1cc2ccc(Cl)cc2o1 | 0.0 |
| C#Cc1ccc2cc(Cl)oc2c1 | 1.7 |

## C21H35NOS (±0.3 kcal/mol)

| isomer | enthalpy above the lowest of these (kcal/mol) |
| --- | --- |
| OCC[C@@]12CCCC[C@@]1(/N=C/[C@H]1CC[C@@H]3CCCC[C@H]31)CSCC2 | 0.0 |
| OCC[C@@]12CCCC[C@@]1(/N=C\[C@H]1CC[C@@H]3CCCC[C@@H]31)CSCC2 | 2.1 |
| OCC[C@@]12CCCC[C@@]1(/N=C\[C@@H]1CC[C@H]3CCCC[C@H]31)CSCC2 | 5.3 |
| OCC[C@@]12CCCC[C@@]1(/N=C\[C@H]1CC[C@@H]3CCCC[C@H]31)CSCC2 | 7.6 |

## C7H10FN (±0.19 kcal/mol)

| isomer | enthalpy above the lowest of these (kcal/mol) |
| --- | --- |
| F/N=C/C=C/C1CCC1 | 0.0 |
| F/N=C\C=C\C1CCC1 | 0.2 |
| F/N=C/C=C\C1CCC1 | 1.5 |
| F/N=C\C=C/C1CCC1 | 1.9 |

## C15H16O (±0.7 kcal/mol)

| isomer | enthalpy above the lowest of these (kcal/mol) |
| --- | --- |
| CC(=O)c1ccc2cccc(C(C)C)c2c1 | 0.0 |
| CCCc1cccc(Oc2ccccc2)c1 | 17.2 |
| CCc1c(OC)cccc1-c1ccccc1 | 18.2 |
| COc1ccc(Cc2cccc(C)c2)cc1 | 18.5 |
| CCc1cccc(COc2ccccc2)c1 | 18.5 |
| COCc1ccc(-c2ccc(C)cc2)cc1 | 19.6 |
| CC(=O)/C=C/C=C/C=C/Cc1ccccc1 | 40.9 |
| C=CC[C@H]1C=C[C@H](Oc2ccccc2)C=C1 | 56.6 |
| C=C/C=C/C=C/C=C/c1ccc(OC)cc1 | 60.2 |
| C#CCC1=CCC[C@@H]1c1ccc(OC)cc1 | 70.9 |
| C#CC[C@@H]1C[C@H]1/C=C/c1ccc(OC)cc1 | 92.4 |
| C#CC/C=C(\c1ccc(OC)cc1)C1CC1 | 94.6 |